Computed reaction enthalpies from bond strengths (isolated molecules, 298.15 K, bond dissociation enthalpies in kcal/mol, ±0.5 kcal/mol):

FC(F)(F)OCC=S + N -> NC=S + COC(F)(F)F
Broken: C-C in FC(F)(F)OCC=S 82.7, N-H in N 107.2
Formed: C-N in NC=S 99.1, C-H in COC(F)(F)F 100.8
ΔH = 189.9 - 199.9 = -10.0 kcal/mol